Deprotonation enthalpies, calculated (gas phase, 298.15 K, ±1.9 kJ/mol)

**C=CC=C(O)C(=O)S**

ion formed: atom | deprotonation enthalpy (kJ/mol)
C=CC=C(O)C(=O)[S-]: S | 1345.5
C=CC=C([O-])C(=O)S: O | 1403.6

**CC(=O)CC(N)(O)CF**

CC(=O)[CH-]C(N)(O)CF: C | 1457.8
[CH2-]C(=O)CC(N)(O)CF: C | 1464.7
CC(=O)CC(N)([O-])CF: O | 1487.7
CC(=O)CC([NH-])(O)CF: N | 1553.7

**C=C(C)C=NC(C)=O**

C=C(C)C=NC([CH2-])=O: C | 1512.2